# Computed conformers (gas phase, atoms numbered as in the SMILES, hydrogens last, machine-learned potential, ±0.4 kJ/mol)

## NC[C@](N)(O)CF

conformer: shape | ΔE (kJ/mol)
1: H8-N1-C2-C3 -162°; N1-C2-C3-N4 163°; C2-C3-N4-H12 -62°; C2-C3-O5-H14 -29°; C2-C3-C6-F7 59°; hydrogen bond O5-H···N1 2.04 Å | 0.00
2: H8-N1-C2-C3 88°; N1-C2-C3-N4 171°; C2-C3-N4-H12 179°; C2-C3-O5-H14 -35°; C2-C3-C6-F7 -54°; hydrogen bond O5-H···N1 2.12 Å | 2.48
3: H8-N1-C2-C3 -89°; N1-C2-C3-N4 66°; C2-C3-N4-H12 -70°; C2-C3-O5-H14 44°; C2-C3-C6-F7 -172°; hydrogen bond O5-H···N1 2.23 Å | 6.10
4: H8-N1-C2-C3 88°; N1-C2-C3-N4 170°; C2-C3-N4-H12 174°; C2-C3-O5-H14 -36°; C2-C3-C6-F7 -176°; hydrogen bond O5-H···N1 2.13 Å | 6.51
5: H8-N1-C2-C3 -75°; N1-C2-C3-N4 -60°; C2-C3-N4-H12 -174°; C2-C3-O5-H14 -71°; C2-C3-C6-F7 65° | 6.81

## NC[C@](N)(O)COC(F)(F)F

1: H12-N1-C2-C3 -170°; N1-C2-C3-N4 52°; C2-C3-N4-H16 -32°; C2-C3-O5-H18 149°; C2-C3-C6-O7 -65° | 0.00
2: H12-N1-C2-C3 61°; N1-C2-C3-N4 -63°; C2-C3-N4-H16 170°; C2-C3-O5-H18 -173°; C2-C3-C6-O7 176° | 1.85
3: H12-N1-C2-C3 -176°; N1-C2-C3-N4 -62°; C2-C3-N4-H16 -177°; C2-C3-O5-H18 -74°; C2-C3-C6-O7 68° | 4.32
4: H12-N1-C2-C3 -91°; N1-C2-C3-N4 66°; C2-C3-N4-H16 176°; C2-C3-O5-H18 44°; C2-C3-C6-O7 -174°; hydrogen bond O5-H···N1 2.24 Å | 5.44
5: H12-N1-C2-C3 175°; N1-C2-C3-N4 176°; C2-C3-N4-H16 52°; C2-C3-O5-H18 81°; C2-C3-C6-O7 -64° | 8.10

## NC[C@](N)(O)CS

1: H8-N1-C2-C3 171°; N1-C2-C3-N4 67°; C2-C3-N4-H12 -164°; C2-C3-O5-H14 36°; C2-C3-C6-S7 -67°; hydrogen bond O5-H···N1 2.08 Å | 0.00
2: H8-N1-C2-C3 169°; N1-C2-C3-N4 67°; C2-C3-N4-H12 -168°; C2-C3-O5-H14 37°; C2-C3-C6-S7 -66°; hydrogen bond O5-H···N1 2.08 Å | 2.14
3: H8-N1-C2-C3 -98°; N1-C2-C3-N4 67°; C2-C3-N4-H12 -172°; C2-C3-O5-H14 44°; C2-C3-C6-S7 -58°; hydrogen bond O5-H···N1 2.20 Å | 2.20
4: H8-N1-C2-C3 178°; N1-C2-C3-N4 -63°; C2-C3-N4-H12 173°; C2-C3-O5-H14 177°; C2-C3-C6-S7 176° | 2.26
5: H8-N1-C2-C3 -67°; N1-C2-C3-N4 175°; C2-C3-N4-H12 -174°; C2-C3-O5-H14 -99°; C2-C3-C6-S7 82° | 4.87

## NCC[C@](N)(O)C(=O)O

1: H10-N1-C2-C3 76°; N1-C2-C3-C4 65°; C2-C3-C4-N5 62°; C3-C4-N5-H16 -167°; C3-C4-O6-H18 31°; hydrogen bond O6-H···N1 1.82 Å; hydrogen bond O9-H···O6 1.86 Å | 0.00
2: H10-N1-C2-C3 172°; N1-C2-C3-C4 -74°; C2-C3-C4-N5 67°; C3-C4-N5-H16 -38°; C3-C4-O6-H18 -92°; hydrogen bond N5-H···N1 2.08 Å; hydrogen bond O6-H···O8 2.14 Å; hydrogen bond O9-H···N5 1.95 Å | 2.26
3: H10-N1-C2-C3 158°; N1-C2-C3-C4 -59°; C2-C3-C4-N5 -176°; C3-C4-N5-H16 -45°; C3-C4-O6-H18 -42°; hydrogen bond O6-H···N1 1.88 Å; hydrogen bond O9-H···N5 1.94 Å | 7.08
4: H10-N1-C2-C3 87°; N1-C2-C3-C4 -50°; C2-C3-C4-N5 85°; C3-C4-N5-H16 -42°; C3-C4-O6-H18 -96°; hydrogen bond N5-H···N1 2.20 Å; hydrogen bond O6-H···O8 2.11 Å; hydrogen bond O9-H···N5 1.98 Å | 7.36
5: H10-N1-C2-C3 172°; N1-C2-C3-C4 -177°; C2-C3-C4-N5 -179°; C3-C4-N5-H16 -45°; C3-C4-O6-H18 -102°; hydrogen bond O6-H···O8 2.09 Å; hydrogen bond O9-H···N5 2.03 Å | 15.73

## NCC[C@](N)(O)CCl

1: H9-N1-C2-C3 171°; N1-C2-C3-C4 -58°; C2-C3-C4-N5 -176°; C3-C4-N5-H15 179°; C3-C4-O6-H17 -45°; hydrogen bond O6-H···N1 1.95 Å | 0.00
2: H9-N1-C2-C3 164°; N1-C2-C3-C4 -58°; C2-C3-C4-N5 180°; C3-C4-N5-H15 -55°; C3-C4-O6-H17 -40°; hydrogen bond O6-H···N1 1.91 Å | 1.56
3: H9-N1-C2-C3 175°; N1-C2-C3-C4 176°; C2-C3-C4-N5 57°; C3-C4-N5-H15 -68°; C3-C4-O6-H17 -172° | 5.02
4: H9-N1-C2-C3 -180°; N1-C2-C3-C4 -73°; C2-C3-C4-N5 -57°; C3-C4-N5-H15 -55°; C3-C4-O6-H17 -73° | 5.28
5: H9-N1-C2-C3 177°; N1-C2-C3-C4 176°; C2-C3-C4-N5 -63°; C3-C4-N5-H15 176°; C3-C4-O6-H17 -173° | 6.56

## NCC[C@](N)(O)c1ccccc1

1: H13-N1-C2-C3 -73°; N1-C2-C3-C4 -66°; C2-C3-C4-N5 -179°; C3-C4-N5-H19 177°; C3-C4-O6-H21 -34°; hydrogen bond O6-H···N1 1.89 Å | 0.00
2: H13-N1-C2-C3 -64°; N1-C2-C3-C4 -55°; C2-C3-C4-N5 79°; C3-C4-N5-H19 178°; C3-C4-O6-H21 70°; hydrogen bond N5-H···N1 2.24 Å | 14.11
3: H13-N1-C2-C3 -71°; N1-C2-C3-C4 -74°; C2-C3-C4-N5 57°; C3-C4-N5-H19 103°; C3-C4-O6-H21 147°; hydrogen bond N5-H···N1 2.11 Å | 16.84
4: H13-N1-C2-C3 -177°; N1-C2-C3-C4 179°; C2-C3-C4-N5 -61°; C3-C4-N5-H19 -61°; C3-C4-O6-H21 -171° | 18.61
5: H13-N1-C2-C3 58°; N1-C2-C3-C4 84°; C2-C3-C4-N5 -177°; C3-C4-N5-H19 178°; C3-C4-O6-H21 -179° | 19.82